Calculated proton affinities of O=S(=O)(NC1CCC2CCCNC21)c1cnnc2ccccc12 (isolated molecules, 298.15 K, from a machine-learned potential, ±0.8 kcal/mol):

ion formed	atom	proton affinity (kcal/mol)
O=S(=O)(NC1CCC2CCC[NH2+]C21)c1cnnc2ccccc12	N	230.6
O=S(=O)(NC1CCC2CCCNC21)c1c[nH+]nc2ccccc12	N	225.5
O=S(=O)(NC1CCC2CCCNC21)c1cn[nH+]c2ccccc12	N	223.9